Bond lengths and angles, computed (gas phase, atoms numbered as in the SMILES, hydrogens last):

**O=C(Nc1cncnc1[N+](=O)[O-])N[C@H]1C[C@H]2c3ccncc3[C@H]2C1**

| bond | length (Å) |
| --- | --- |
| O1=C2 | 1.216 |
| C2-N3 | 1.393 |
| N3-C4 | 1.380 |
| C4:C5 | 1.411 |
| C5:N6 | 1.325 |
| N6:C7 | 1.335 |
| C7:N8 | 1.324 |
| N8:C9 | 1.317 |
| C9-N10 | 1.481 |
| N10=O11 | 1.237 |
| N10-O12 | 1.207 |
| C2-N13 | 1.362 |
| N13-C14 | 1.464 |
| C14-C15 | 1.535 |
| C15-C16 | 1.535 |
| C16-C17 | 1.522 |
| C17:C18 | 1.381 |
| C18:C19 | 1.403 |
| C19:N20 | 1.339 |
| N20:C21 | 1.345 |
| C21:C22 | 1.381 |
| C22-C23 | 1.520 |
| C23-C24 | 1.526 |
| C9:C4 | 1.399 |
| C24-C14 | 1.537 |
| C23-C16 | 1.588 |
| C22:C17 | 1.388 |
| N3-H25 | 1.009 |
| C5-H26 | 1.077 |
| C7-H27 | 1.080 |
| N13-H28 | 1.006 |
| C14-H29 | 1.089 |
| C15-H30 | 1.090 |
| C15-H31 | 1.091 |
| C16-H32 | 1.088 |
| C18-H33 | 1.081 |
| C19-H34 | 1.083 |
| C21-H35 | 1.083 |
| C23-H36 | 1.088 |
| C24-H37 | 1.086 |
| C24-H38 | 1.092 |

| angle | value (degrees) |
| --- | --- |
| O1-C2-N3 | 123.9 |
| O1-C2-N13 | 124.2 |
| N3-C2-N13 | 111.9 |
| C2-N3-C4 | 125.4 |
| N3-C4-C5 | 123.4 |
| N3-C4-C9 | 123.1 |
| C5-C4-C9 | 113.5 |
| C4-C5-N6 | 122.8 |
| C5-N6-C7 | 117.1 |
| N6-C7-N8 | 125.7 |
| C7-N8-C9 | 116.4 |
| N8-C9-N10 | 113.7 |
| N8-C9-C4 | 124.4 |
| N10-C9-C4 | 121.9 |

**O=C(Nc1cncnc1[N+](=O)[O-])N[C@@H]1C[C@H]2c3ccncc3[C@H]2C1**

| bond | length (Å) |
| --- | --- |
| O1=C2 | 1.217 |
| C2-N3 | 1.390 |
| N3-C4 | 1.377 |
| C4:C5 | 1.417 |
| C5:N6 | 1.323 |
| N6:C7 | 1.337 |
| C7:N8 | 1.321 |
| N8:C9 | 1.319 |
| C9-N10 | 1.486 |
| N10=O11 | 1.207 |
| N10-O12 | 1.239 |
| C2-N13 | 1.361 |
| N13-C14 | 1.447 |
| C14-C15 | 1.536 |
| C15-C16 | 1.525 |
| C16-C17 | 1.519 |
| C17:C18 | 1.380 |
| C18:C19 | 1.400 |
| C19:N20 | 1.339 |
| N20:C21 | 1.342 |
| C21:C22 | 1.382 |
| C22-C23 | 1.520 |
| C23-C24 | 1.527 |
| C9:C4 | 1.400 |
| C24-C14 | 1.530 |
| C23-C16 | 1.593 |
| C22:C17 | 1.387 |
| N3-H25 | 1.008 |
| C5-H26 | 1.077 |
| C7-H27 | 1.080 |
| N13-H28 | 1.006 |
| C14-H29 | 1.093 |
| C15-H30 | 1.092 |
| C15-H31 | 1.090 |
| C16-H32 | 1.088 |
| C18-H33 | 1.080 |
| C19-H34 | 1.083 |
| C21-H35 | 1.083 |
| C23-H36 | 1.087 |
| C24-H37 | 1.094 |
| C24-H38 | 1.089 |

| angle | value (degrees) |
| --- | --- |
| O1-C2-N3 | 124.0 |
| O1-C2-N13 | 122.7 |
| N3-C2-N13 | 113.3 |
| C2-N3-C4 | 126.7 |
| N3-C4-C5 | 123.4 |
| N3-C4-C9 | 123.2 |
| C5-C4-C9 | 113.4 |
| C4-C5-N6 | 122.8 |
| C5-N6-C7 | 117.2 |
| N6-C7-N8 | 125.6 |
| C7-N8-C9 | 116.8 |
| N8-C9-N10 | 113.1 |
| N8-C9-C4 | 124.2 |
| N10-C9-C4 | 122.7 |

**O=C(O)CC(=O)/N=C/C(F)F**

| bond | length (Å) |
| --- | --- |
| O1=C2 | 1.203 |
| C2-O3 | 1.342 |
| C2-C4 | 1.506 |
| C4-C5 | 1.511 |
| C5=O6 | 1.203 |
| C5-N7 | 1.411 |
| N7=C8 | 1.266 |
| C8-C9 | 1.500 |
| C9-F10 | 1.354 |
| C9-F11 | 1.356 |
| O3-H12 | 0.966 |
| C4-H13 | 1.089 |
| C4-H14 | 1.088 |
| C8-H15 | 1.089 |
| C9-H16 | 1.087 |

| angle | value (degrees) |
| --- | --- |
| O1-C2-O3 | 123.5 |
| O1-C2-C4 | 125.1 |
| O3-C2-C4 | 111.4 |
| C2-C4-C5 | 110.3 |
| C4-C5-O6 | 123.6 |
| C4-C5-N7 | 113.7 |
| O6-C5-N7 | 122.6 |
| C5-N7-C8 | 118.9 |
| N7-C8-C9 | 118.7 |
| C8-C9-F10 | 109.0 |
| C8-C9-F11 | 109.1 |
| F10-C9-F11 | 107.3 |